# Deprotonation enthalpies (calculated, gas phase, 298.15 K, ±0.5 kcal/mol)

## NCC1CCC(=O)C(Br)C1

ion formed              atom  deprotonation enthalpy (kcal/mol)
NCC1CCC(=O)[C-](Br)C1   C     355.5
NCC1C[CH-]C(=O)C(Br)C1  C     359.2
[NH-]CC1CCC(=O)C(Br)C1  N     384.8

## NCC1CCC(=O)C(C(=O)O)C1

ion formed                  atom  deprotonation enthalpy (kcal/mol)
NCC1CCC(=O)[C-](C(=O)O)C1   C     328.4
NCC1CCC(=O)C(C(=O)[O-])C1   O     333.3
[NH-]CC1CCC(=O)C(C(=O)O)C1  N     382.5

## NCC1CCC(=O)C(CN)C1

ion formed              atom  deprotonation enthalpy (kcal/mol)
NC[C-]1CC(CN)CCC1=O     C     360.7
NCC1C[CH-]C(=O)C(CN)C1  C     363.9
[NH-]CC1CC(CN)CCC1=O    N     386.9
[NH-]CC1CCC(=O)C(CN)C1  N     388.2

## NCC1CCC(=O)C(Cl)C1

ion formed              atom  deprotonation enthalpy (kcal/mol)
NCC1CCC(=O)[C-](Cl)C1   C     356.6
NCC1C[CH-]C(=O)C(Cl)C1  C     358.3
[NH-]CC1CCC(=O)C(Cl)C1  N     379.8

## NCC1CCC(=O)C(F)C1

ion formed             atom  deprotonation enthalpy (kcal/mol)
NCC1C[CH-]C(=O)C(F)C1  C     361.0
NCC1CCC(=O)[C-](F)C1   C     363.2
[NH-]CC1CCC(=O)C(F)C1  N     380.8

## NCC1CCC(=O)C(N)C1

ion formed             atom  deprotonation enthalpy (kcal/mol)
NCC1CCC(=O)[C-](N)C1   C     362.5
NCC1C[CH-]C(=O)C(N)C1  C     362.7
[NH-]C1CC(CN)CCC1=O    N     379.9
[NH-]CC1CCC(=O)C(N)C1  N     388.2

## NCC1CCC(=O)C(S)C1

ion formed             atom  deprotonation enthalpy (kcal/mol)
NCC1CCC(=O)C([S-])C1   S     343.4
NCC1CCC(=O)[C-](S)C1   C     355.2
[NH-]CC1CCC(=O)C(S)C1  N     384.5

## NCC1CCC(=O)CC1

ion formed          atom  deprotonation enthalpy (kcal/mol)
NCC1C[CH-]C(=O)CC1  C     366.3
[NH-]CC1CCC(=O)CC1  N     388.9

## NCC1CCCCC1=O

ion formed        atom  deprotonation enthalpy (kcal/mol)
NC[C-]1CCCCC1=O   C     363.7
NCC1CCC[CH-]C1=O  C     364.7
[NH-]CC1CCCCC1=O  N     387.7

## O=C(O)C1CC(CO)CCC1=O

ion formed               atom  deprotonation enthalpy (kcal/mol)
O=C(O)[C-]1CC(CO)CCC1=O  C     329.5
O=C([O-])C1CC(CO)CCC1=O  O     332.0
O=C(O)C1CC(C[O-])CCC1=O  O     360.1

## O=C(O)C1CC(Cc2ccccc2)CCC1=O

ion formed                      atom  deprotonation enthalpy (kcal/mol)
O=C(O)[C-]1CC(Cc2ccccc2)CCC1=O  C     328.7
O=C([O-])C1CC(Cc2ccccc2)CCC1=O  O     332.4

## O=C(O)C1CC(O)CCC1=O

ion formed              atom  deprotonation enthalpy (kcal/mol)
O=C([O-])C1CC(O)CCC1=O  O     326.8
O=C(O)[C-]1CC(O)CCC1=O  C     331.8
O=C(O)C1CC([O-])CCC1=O  O     354.5